Enthalpies of isomers (computed, isolated molecules, 298.15 K):

C12H11N3O3 (±0.03 eV):

| isomer | ΔH relative to the lowest isomer listed (eV) |
| --- | --- |
| O=C(O[C@H]1CCCO1)c1ccc2nnccc2n1 | 0.000 |
| C#CCC(=O)Nc1c(N)cccc1/C=N/OC=O | 1.537 |
| C=C(/C=N/O)Oc1ccc2c(C(C)=O)[nH]nc2c1 | 1.732 |
| C#Cc1coc([C@H](C=O)O[C@@]2(C#N)C[C@@H]2CN)n1 | 3.278 |
| C#C[C@]1(NC(=O)c2nnc(C#COC)o2)C[C@@H]1C | 4.644 |

C6H13BO4 (±0.009 eV):

| isomer | ΔH relative to the lowest isomer listed (eV) |
| --- | --- |
| CO[C@H]1CC[C@@H](O)[C@H]1B(O)O | 0.000 |
| CO[C@H]1CC[C@H](O)[C@@H]1B(O)O | 0.108 |
| CO[C@H]1CC[C@@H](O)[C@@H]1B(O)O | 0.112 |
| CO[C@H]1CC[C@H](O)[C@H]1B(O)O | 0.175 |

C4H10FNSi (±0.007 eV):

| isomer | ΔH relative to the lowest isomer listed (eV) |
| --- | --- |
| C/N=C(/CF)C[SiH3] | 0.000 |
| C/N=C(\CF)C[SiH3] | 0.076 |